## Computed enthalpies of homolysis of CCOC1CCCc2cnoc2C1 (gas phase, 298.15 K, ±2 kJ/mol)

{"bond": "C-H", "radicals_formed": "CCOC1CCCc2[c]noc2C1 + hydrogen atom, [H]", "enthalpy_of_homolysis_kj_per_mol": 486.5}
{"bond": "C-H", "radicals_formed": "[CH2]COC1CCCc2cnoc2C1 + hydrogen atom, [H]", "enthalpy_of_homolysis_kj_per_mol": 429.5}
{"bond": "C-H", "radicals_formed": "CCOC1C[CH]Cc2cnoc2C1 + hydrogen atom, [H]", "enthalpy_of_homolysis_kj_per_mol": 414.6}
{"bond": "C-H", "radicals_formed": "CCOC1[CH]CCc2cnoc2C1 + hydrogen atom, [H]", "enthalpy_of_homolysis_kj_per_mol": 408.8}
{"bond": "C-H", "radicals_formed": "CCO[C]1CCCc2cnoc2C1 + hydrogen atom, [H]", "enthalpy_of_homolysis_kj_per_mol": 394.3}
{"bond": "C-H", "radicals_formed": "C[CH]OC1CCCc2cnoc2C1 + hydrogen atom, [H]", "enthalpy_of_homolysis_kj_per_mol": 394.1}
{"bond": "C-H", "radicals_formed": "CCOC1CC[CH]c2cnoc2C1 + hydrogen atom, [H]", "enthalpy_of_homolysis_kj_per_mol": 373.3}
{"bond": "C-H", "radicals_formed": "CCOC1[CH]c2oncc2CCC1 + hydrogen atom, [H]", "enthalpy_of_homolysis_kj_per_mol": 368.4}
{"bond": "C-C", "radicals_formed": "methyl radical, [CH3] + [CH2]OC1CCCc2cnoc2C1", "enthalpy_of_homolysis_kj_per_mol": 362.5}
{"bond": "C-O", "radicals_formed": "CC[O] + [CH]1CCCc2cnoc2C1", "enthalpy_of_homolysis_kj_per_mol": 362.1}
{"bond": "C-O", "radicals_formed": "ethyl radical, [CH2]C + [O]C1CCCc2cnoc2C1", "enthalpy_of_homolysis_kj_per_mol": 361.6}